**Bonds broken and formed (computed, gas phase, 298.15 K, bond dissociation enthalpies in kcal/mol, from a machine-learned potential, ±0.6 kcal/mol)**

NC(=O)c1cccc(Cl)c1Cc1ccccc1 + chloromethane, CCl → Cc1c(Cl)cccc1C(N)=O + chloromethylbenzene, ClCc1ccccc1
Broken: C-C in NC(=O)c1cccc(Cl)c1Cc1ccccc1 90.3, C-Cl in chloromethane, CCl 83.6
Formed: C-C in Cc1c(Cl)cccc1C(N)=O 101.7, C-Cl in chloromethylbenzene, ClCc1ccccc1 71.6
ΔH = 173.9 - 173.3 = 0.6 kcal/mol

CC(=O)Oc1cccc(C=CCC=O)c1 + ammonia, N → Nc1cccc(C=CCC=O)c1 + acetic acid, CC(=O)O
Broken: C-O in CC(=O)Oc1cccc(C=CCC=O)c1 99.8, N-H in ammonia, N 107.2
Formed: C-N in Nc1cccc(C=CCC=O)c1 104.2, O-H in acetic acid, CC(=O)O 109.3
ΔH = 207.0 - 213.5 = -6.5 kcal/mol

C=CC(OC(=O)CCCO)C1CC1 + hydrogen chloride, Cl → chlorocyclopropane, ClC1CC1 + C=CCOC(=O)CCCO
Broken: C-C in C=CC(OC(=O)CCCO)C1CC1 84.6, Cl-H in hydrogen chloride, Cl 103.0
Formed: C-Cl in chlorocyclopropane, ClC1CC1 91.7, C-H in C=CCOC(=O)CCCO 83.7
ΔH = 187.6 - 175.4 = 12.2 kcal/mol